Calculated conformers of COCC(=O)Nc1cccc(OC(C)=O)c1 (gas phase, atoms numbered as in the SMILES, hydrogens last, machine-learned potential, ±0.4 kJ/mol):

conformer	shape	ΔE (kJ/mol)
1	C1-O2-C3-C4 -179°; O2-C3-C4-O5 180°; C3-C4-N6-C7 180°; C4-N6-C7-C8 -180°; C10-C11-O12-C13 61°; hydrogen bond N6-H···O2 2.04 Å	0.0
2	C1-O2-C3-C4 180°; O2-C3-C4-O5 178°; C3-C4-N6-C7 180°; C4-N6-C7-C8 -175°; C10-C11-O12-C13 -111°; hydrogen bond N6-H···O2 2.04 Å	0.6
3	C1-O2-C3-C4 179°; O2-C3-C4-O5 178°; C3-C4-N6-C7 180°; C4-N6-C7-C8 2°; C10-C11-O12-C13 128°; hydrogen bond N6-H···O2 2.03 Å	0.7
4	C1-O2-C3-C4 83°; O2-C3-C4-O5 -164°; C3-C4-N6-C7 -180°; C4-N6-C7-C8 -1°; C10-C11-O12-C13 130°; hydrogen bond N6-H···O2 2.12 Å	2.4
5	C1-O2-C3-C4 82°; O2-C3-C4-O5 -163°; C3-C4-N6-C7 179°; C4-N6-C7-C8 -177°; C10-C11-O12-C13 -88°; hydrogen bond N6-H···O2 2.14 Å	2.6